## Weakest bonds of unstable molecules (calculated, isolated molecules, 298.15 K, machine-learned potential, ±0.5 kcal/mol)

molecule: weakest bond | bond dissociation enthalpy (kcal/mol)
CS(=O)(=O)CC(O)CN[N+](=O)[O-]: N-N | 51.3
CSCC(=O)OOC(C)=O: O-O | 31.9
COc1ccc(CO[N+](=O)[O-])cc1: N-O | 42.0
COOC1CC(O)CO1: O-O | 39.1
COOC(=O)CC=O: O-O | 38.1
CC(=O)Nc1cccnc1N[N+](=O)[O-]: N-N | 30.4